# Table of single atoms of O, O22, computed

Start (Å):
O (-2.39, -1.63, 0.01); O (-1.31, -1.70, -0.10); O (-0.17, -1.57, 0.01); O (0.96, -1.69, 0.01); O (2.24, -1.63, -0.09); O (2.50, -0.70, -0.14); O (2.41, 0.55, -0.10); O (2.51, 1.61, -0.05); O (1.25, 1.76, -0.04); O (0.14, 1.71, 0.01); O (-1.10, 1.71, -0.05); O (-2.27, 1.67, 0.04); O (-2.43, 0.61, -0.04); O (-2.41, -0.50, 0.14); O (-2.42, -1.67, -1.19); O (-2.51, -1.64, -2.53); O (-2.50, 1.69, -1.25); O (-2.43, 1.59, -2.49); O (2.50, -1.66, -1.28); O (2.60, -1.74, -2.44); O (2.54, 1.76, -1.29); O (2.39, 1.64, -2.53)

Relaxed: 2 O3 and 8 O2 (oxygen)
Energy released: 129.2 eV, ±2%

Heated to 2200 K, 1.5 ps at each temperature: 10 O2 (oxygen) and 2 O